Calculated positions (pm) and forces (nN, ±0.014), distorted molecules. Atoms in the order of the SMILES, hydrogens last

C[Si](C)(C)O/C=C/C(F)(F)F

Energy above the relaxed shape: 214 zJ

atom x y z Fx Fy Fz
C1 -145.0 -149.4 -104.3 -0.030 0.118 0.028
Si2 -0.8 -133.3 11.6 0.053 -0.069 -0.333
C3 -12.1 -251.0 153.9 -0.012 0.114 -0.007
C4 159.7 -150.1 -80.6 -0.022 0.067 0.080
O5 -6.0 18.3 82.9 -0.363 -4.316 5.080
C6 -2.4 134.6 34.8 1.222 -6.167 -17.193
C7 -5.2 252.2 72.6 -0.495 8.906 6.901
C8 0.2 377.9 -5.5 0.067 -0.325 -0.620
F9 11.2 356.9 -137.4 -0.013 0.056 0.205
F10 -109.5 452.9 13.2 0.107 -0.172 0.074
F11 104.4 454.5 30.8 -0.139 -0.200 0.044
H12 -147.4 -249.0 -149.0 0.035 -0.005 0.050
H13 -139.6 -77.2 -185.9 0.020 0.007 0.051
H14 -239.3 -133.8 -51.9 -0.013 -0.017 -0.007
H15 -9.5 -354.3 119.0 0.006 0.014 -0.025
H16 70.9 -236.6 223.0 0.010 -0.006 0.012
H17 -104.9 -236.4 209.1 -0.005 -0.005 0.010
H18 244.7 -136.2 -13.8 0.019 -0.021 -0.006
H19 167.8 -76.8 -160.9 -0.019 0.031 0.002
H20 167.9 -249.2 -125.6 -0.038 0.033 0.055
H21 6.8 125.4 -94.7 -0.349 0.766 5.072
H22 -13.0 262.3 179.8 -0.043 1.192 0.527

CC(=O)[C@H](OC(F)(F)F)c1ccccc1

Energy above the relaxed shape: 1126 zJ

atom x y z Fx Fy Fz
C1 220.8 -127.1 18.4 0.340 -5.204 -11.878
C2 105.7 -126.2 90.3 -4.069 2.607 11.828
O3 119.9 -119.8 216.5 -1.749 -0.931 -3.646
C4 -31.5 -94.2 40.9 3.134 1.047 -7.490
O5 -49.8 -156.6 -91.3 -0.388 4.384 -0.804
C6 -98.8 -279.3 -95.2 6.509 2.776 4.750
F7 -90.9 -320.2 -212.1 -0.952 -2.678 -6.605
F8 -17.5 -349.0 -17.7 3.302 -4.059 1.735
F9 -209.1 -297.3 -39.4 -8.063 -0.028 1.284
C10 -38.1 56.7 15.7 -2.701 -0.132 11.774
C11 -53.0 117.9 -98.0 2.922 4.127 -7.291
C12 -50.1 261.8 -127.2 -2.769 -1.321 15.748
C13 -70.9 346.7 -4.2 3.837 -26.718 -0.471
C14 -61.5 268.6 128.6 -1.962 6.072 0.795
C15 -57.3 135.6 154.1 3.840 16.037 -33.261
H16 216.2 -229.4 -44.6 0.664 2.849 2.084
H17 216.5 -59.3 -66.7 0.522 0.721 0.318
H18 302.6 -126.3 76.2 4.619 0.438 2.893
H19 -105.8 -132.8 97.9 -3.264 -1.078 3.745
H20 -28.5 60.6 -184.5 -0.753 -1.076 -1.074
H21 -53.0 304.0 -216.0 -0.052 2.393 -6.736
H22 -75.4 435.2 -16.5 -1.021 18.366 -1.032
H23 -72.6 335.2 218.7 0.125 -0.907 -1.529
H24 -64.0 82.4 217.5 -2.072 -17.683 24.864